## Proton affinities of Cc1nc2ccc([N+](=O)[O-])cc2[nH]1 (computed, isolated molecules, 298.15 K, from a machine-learned potential, ±2 kJ/mol)

ion formed: atom, proton affinity (kJ/mol)
Cc1[nH]c2cc([N+](=O)[O-])ccc2[nH+]1: N, 926